Conformers of CP(C)c1cc(C(N)=O)cc(S(N)(=O)=O)c1, calculated (gas phase, atoms numbered as in the SMILES, hydrogens last, from a machine-learned potential, ±0.004 eV):

conformer  shape                                                                                              relative energy (eV)
1          C1-P2-C4-C5 12°; C5-C6-C7-N8 -162°; C6-C7-N8-H24 173°; C10-C11-S12-N13 92°; C11-S12-N13-H27 116°   0.000
2          C1-P2-C4-C5 -120°; C5-C6-C7-N8 -161°; C6-C7-N8-H24 20°; C10-C11-S12-N13 87°; C11-S12-N13-H27 115°  0.007
3          C1-P2-C4-C5 8°; C5-C6-C7-N8 166°; C6-C7-N8-H24 -16°; C10-C11-S12-N13 91°; C11-S12-N13-H27 111°     0.017
4          C1-P2-C4-C5 53°; C5-C6-C7-N8 167°; C6-C7-N8-H24 -174°; C10-C11-S12-N13 112°; C11-S12-N13-H27 124°  0.024
5          C1-P2-C4-C5 127°; C5-C6-C7-N8 165°; C6-C7-N8-H24 -18°; C10-C11-S12-N13 97°; C11-S12-N13-H27 119°   0.042